Isomers, calculated (isolated molecules, 298.15 K):

C12H8S (±0.02 eV):

isomer,relative enthalpy (eV)
c1ccc2c(c1)ccc1cscc12,0.000
C#Cc1ccc2cc(S)ccc2c1,1.673

C10H11F2NO2S (±0.011 eV):

isomer,relative enthalpy (eV)
Nc1cc(C(F)F)cc2c1[C@H](S)O[C@@H](O)C2,0.000
Nc1cc(C(F)F)cc2c1[C@H](S)O[C@H](O)C2,0.032